Distorted molecules: calculated positions (Å), relaxed positions (Å), forces (eV/Å, ±0.009) and work on the way back, half of force times distance (eV); atoms in the order of the SMILES, hydrogens last

## C=CCN/C=C/CC(=O)O

atom x y z x0 y0 z0 Fx Fy Fz work
C1 -4.05 -0.72 0.67 -4.04 -0.68 0.68 -1.03 1.58 -0.16 0.03
C2 -2.87 -1.15 1.03 -2.86 -1.22 0.99 0.88 -1.84 -0.95 0.09
C3 -1.59 -0.82 0.33 -1.57 -0.80 0.37 0.02 0.89 1.96 0.05
N4 -0.73 -0.31 1.40 -0.66 -0.32 1.39 3.75 -0.11 -1.65 0.14
C5 0.60 0.12 0.98 0.60 0.12 1.00 -1.27 -0.20 1.50 0.02
C6 1.21 -0.11 -0.19 1.18 -0.07 -0.19 -0.68 -0.09 1.01 0.01
C7 2.61 0.29 -0.40 2.58 0.36 -0.45 -0.64 -0.35 -3.07 0.07
C8 2.72 1.12 -1.68 2.73 1.17 -1.71 -1.12 0.80 -3.69 0.07
O9 1.92 1.28 -2.62 1.90 1.30 -2.57 0.73 -1.00 2.67 0.05
O10 3.90 1.72 -1.82 3.95 1.74 -1.80 1.48 0.22 0.88 0.05
H11 -4.18 0.09 -0.03 -4.11 0.11 -0.06 0.22 -0.10 -0.31 0.01
H12 -4.95 -0.96 1.18 -4.95 -1.01 1.15 -0.37 -0.52 0.35 0.01
H13 -2.77 -1.98 1.71 -2.80 -2.00 1.74 -0.07 0.02 0.55 0.01
H14 -1.04 -1.68 -0.04 -1.10 -1.66 -0.12 -0.42 -0.16 -0.40 0.03
H15 -1.74 -0.05 -0.40 -1.75 -0.05 -0.41 -0.11 0.13 -0.92 0.01
H16 -1.09 0.32 2.06 -1.10 0.28 2.06 -0.98 0.77 0.61 -0.01
H17 1.12 0.66 1.81 1.15 0.62 1.79 -0.36 -0.56 -0.87 0.01
H18 0.67 -0.55 -1.01 0.65 -0.54 -1.01 -0.03 -0.21 -0.23 0.00
H19 2.98 0.91 0.33 2.99 0.94 0.38 0.89 1.32 2.16 0.08
H20 3.31 -0.54 -0.53 3.26 -0.50 -0.58 -0.12 -0.02 0.03 0.00
H21 4.00 2.20 -2.67 3.97 2.20 -2.64 -0.78 -0.58 0.57 0.02

Sum of the work: 0.73 eV. Energy above the relaxed shape: 0.76 eV

## CO[C@](C)(O)SC

atom x y z x0 y0 z0 Fx Fy Fz work
C1 -1.37 -0.21 1.22 -1.42 0.02 1.44 -1.58 6.75 6.11 1.49
O2 -0.80 0.66 0.34 -0.80 0.66 0.34 0.58 -1.45 -1.70 0.00
C3 -0.36 -0.18 -0.68 -0.36 -0.18 -0.68 0.88 0.48 -1.59 0.00
C4 0.02 0.72 -1.83 0.02 0.72 -1.83 0.04 -0.15 -0.16 0.00
O5 -1.36 -1.05 -1.14 -1.36 -1.05 -1.14 0.07 0.08 -0.08 0.00
S6 1.03 -1.25 -0.14 1.03 -1.25 -0.14 0.09 0.01 -0.12 0.00
C7 2.03 -0.06 0.77 2.03 -0.06 0.77 -0.02 -0.01 0.00 0.00
H8 -2.37 -0.42 1.15 -2.37 -0.42 1.15 -1.87 -1.16 -1.05 0.00
H9 -0.77 -0.75 1.86 -0.77 -0.75 1.86 1.52 -1.87 0.46 0.00
H10 -1.59 0.79 2.18 -1.59 0.79 2.18 0.27 -2.73 -1.86 0.00
H11 -0.87 1.28 -2.14 -0.87 1.28 -2.14 -0.01 0.00 0.00 0.00
H12 0.79 1.42 -1.52 0.79 1.42 -1.52 0.02 0.02 0.02 0.00
H13 0.38 0.12 -2.66 0.38 0.12 -2.66 0.01 0.05 -0.02 0.00
H14 -1.41 -1.80 -0.53 -1.41 -1.80 -0.53 -0.02 -0.03 -0.03 0.00
H15 1.45 0.39 1.58 1.45 0.39 1.58 0.00 0.00 0.01 0.00
H16 2.41 0.72 0.12 2.41 0.72 0.12 0.00 0.01 -0.01 0.00
H17 2.86 -0.62 1.19 2.86 -0.62 1.19 0.00 0.01 0.00 0.00

Sum of the work: 1.49 eV. Energy above the relaxed shape: 1.99 eV